Conformers (calculated, isolated molecules, atoms numbered as in the SMILES, hydrogens last, ±0.4 kJ/mol)

**C#C[C@](O)(N(C)/C=N/O)[C@]1(C)[C@H](F)[C@@]1(O)[N+](=O)[O-]**

| conformer | shape | energy above the lowest (kJ/mol) |
| --- | --- | --- |
| 1 | C2-C3-O4-H20 46°; C2-C3-N5-C6 -177°; C3-N5-C7-N8 150°; C7-N8-O9-H25 178°; C2-C3-C10-C11 69°; hydrogen bond O15-H···O4 1.83 Å | 0.0 |
| 2 | C2-C3-O4-H20 45°; C2-C3-N5-C6 49°; C3-N5-C7-N8 -147°; C7-N8-O9-H25 -177°; C2-C3-C10-C11 68°; hydrogen bond O15-H···O4 1.83 Å | 3.3 |
| 3 | C2-C3-O4-H20 -60°; C2-C3-N5-C6 -166°; C3-N5-C7-N8 9°; C7-N8-O9-H25 179°; C2-C3-C10-C11 63°; hydrogen bond O4-H···N8 2.03 Å; hydrogen bond O15-H···O4 1.77 Å | 6.0 |
| 4 | C2-C3-O4-H20 -66°; C2-C3-N5-C6 -176°; C3-N5-C7-N8 -153°; C7-N8-O9-H25 -179°; C2-C3-C10-C11 69°; hydrogen bond O15-H···O4 1.79 Å | 7.3 |

**C#CC(O)(O)c1ncc(O)nc1CC(C)(C)C**

| conformer | shape | energy above the lowest (kJ/mol) |
| --- | --- | --- |
| 1 | C2-C3-O4-H19 133°; C2-C3-O5-H20 66°; C2-C3-C6-N7 -122°; C8-C9-O10-H22 180°; N11-C12-C13-C14 -64°; hydrogen bond O4-H···N7 1.91 Å | 0.0 |
| 2 | C2-C3-O4-H19 -147°; C2-C3-O5-H20 -116°; C2-C3-C6-N7 117°; C8-C9-O10-H22 180°; N11-C12-C13-C14 -56°; hydrogen bond O5-H···N7 1.87 Å | 7.1 |
| 3 | C2-C3-O4-H19 -64°; C2-C3-O5-H20 -133°; C2-C3-C6-N7 122°; C8-C9-O10-H22 180°; N11-C12-C13-C14 2°; hydrogen bond O5-H···N7 1.90 Å | 8.6 |